Reaction enthalpies from bond strengths, calculated (isolated molecules, 298.15 K, bond dissociation enthalpies in kJ/mol, ±2 kJ/mol)

NCNC(=O)NCC=O + ammonia (N) -> NCNC(=O)NCC(N)=O + hydrogen ([H][H]): ΔH -39.3 kJ/mol
  broken: C-H in NCNC(=O)NCC=O 373.5, N-H in ammonia (N) 448.6
  formed: C-N in NCNC(=O)NCC(N)=O 426.0, H-H in hydrogen ([H][H]) 435.4

NCNC(=O)NCS + hydrogen fluoride (F) -> FCS + NCNC(N)=O: ΔH 35.0 kJ/mol
  broken: C-N in NCNC(=O)NCS 357.0, F-H in hydrogen fluoride (F) 570.3
  formed: C-F in FCS 441.7, N-H in NCNC(N)=O 450.6